# Bond dissociation enthalpies of Cc1ccc(C2CCC2S(C)(=O)=O)cc1, computed (gas phase, 298.15 K, ±0.03 eV)

bond	radicals formed	bond dissociation enthalpy (eV)
C-S	Cc1ccc(C2CCC2[S](=O)=O)cc1 + [CH3] (methyl radical)	3.144
C-S	Cc1ccc(C2[CH]CC2)cc1 + C[S](=O)=O	3.292
C-H	Cc1ccc([C]2CCC2S(C)(=O)=O)cc1 + [H] (hydrogen atom)	3.768
C-H	[CH2]c1ccc(C2CCC2S(C)(=O)=O)cc1 + [H] (hydrogen atom)	3.907
C-H	Cc1ccc(C2CC[C]2S(C)(=O)=O)cc1 + [H] (hydrogen atom)	4.382
C-H	Cc1ccc(C2[CH]CC2S(C)(=O)=O)cc1 + [H] (hydrogen atom)	4.385
C-H	Cc1ccc(C2C[CH]C2S(C)(=O)=O)cc1 + [H] (hydrogen atom)	4.403
C-C	[CH3] (methyl radical) + CS(=O)(=O)C1CCC1c1cc[c]cc1	4.498
C-H	[CH2]S(=O)(=O)C1CCC1c1ccc(C)cc1 + [H] (hydrogen atom)	4.531
C-C	Cc1cc[c]cc1 + CS(=O)(=O)C1[CH]CC1	4.557
C-H	Cc1c[c]c(C2CCC2S(C)(=O)=O)cc1 + [H] (hydrogen atom)	4.855
C-H	Cc1[c]cc(C2CCC2S(C)(=O)=O)cc1 + [H] (hydrogen atom)	4.880